# Reaction energies (computed, gas phase, 298.15 K, machine-learned potential, ±0.02 eV)

| reaction | type | reaction enthalpy (eV) | ΔG (eV) | log10 K |
| --- | --- | --- | --- | --- |
| CC#CC1C=CC1 + chlorine, ClCl ⇌ ClCC#CC1C=CC1 + hydrogen chloride, Cl | chlorination of a saturated carbon | -1.060 | -1.025 | 17.3 |
| N#CC(O)(CF)CC=O + hydroxylamine, NO ⇌ N#CC(O)(CF)CC=NO + water, O | oxime formation | -0.586 | -0.525 | 8.9 |
| C=CCOCC=COC + chlorine, ClCl ⇌ C=CCOCC=COCCl + hydrogen chloride, Cl | chlorination of a saturated carbon | -1.256 | -1.238 | 20.9 |
| CC(=O)CC(=O)NO + methanol, CO ⇌ COC(C)(O)CC(=O)NO | addition of methanol to the carbonyl group | -0.505 | 0.098 | -1.7 |
| C#CCNCCO + hydrogen, [H][H] ⇌ C=CCNCCO | hydrogenation of the C#C bond to C=C | -1.776 | -1.398 | 23.6 |
| OCOc1ccccc1 ⇌ O=COc1ccccc1 + hydrogen, [H][H] | loss of hydrogen from the alcohol | 0.326 | -0.054 | 0.9 |
| C=CCC=NCF + water, O ⇌ CC(O)CC=NCF | addition of water to the C=C bond | -0.598 | -0.071 | 1.2 |
| COCNC(=O)C(C)N + water, O ⇌ alanine, CC(N)C(=O)O + COCN | hydrolysis of the C(=O)-N bond | 0.281 | 0.199 | -3.4 |
| [N-]=[N+]=NC=CN + hydrogen, [H][H] ⇌ [N-]=[N+]=NCCN | hydrogenation of the C=C bond | -0.916 | -0.542 | 9.2 |
| FC(F)C1C=CC=C1 + chlorine, ClCl ⇌ FC(F)C1(Cl)C=CC=C1 + hydrogen chloride, Cl | chlorination of a saturated carbon | -1.064 | -1.032 | 17.5 |
| C=Cc1ccsc1 + hydrogen, [H][H] ⇌ CCc1ccsc1 | hydrogenation of the C=C bond | -1.195 | -0.831 | 14.1 |
| CC(C=O)=NO + methane, C ⇌ formaldehyde, C=O + CC(C)=NO | exchange of groups with methane | 0.460 | 0.392 | -6.6 |